**Bonds broken and formed (computed, isolated molecules, 298.15 K, bond dissociation enthalpies in kJ/mol, ±2 kJ/mol)**

CCc1ccc([N+](=O)[O-])o1 + ClCl -> Cl + CCc1oc([N+](=O)[O-])cc1Cl: ΔH -107 kJ/mol
  broken: H-C in CCc1ccc([N+](=O)[O-])o1 504, Cl-Cl in ClCl 242
  formed: H-Cl in Cl 431, C-Cl in CCc1oc([N+](=O)[O-])cc1Cl 422

CN(C)c1ccc(C(F)F)o1 + Cl -> CN(CCl)c1ccc(C(F)F)o1 + [H][H]: ΔH 51 kJ/mol
  broken: C-H in CN(C)c1ccc(C(F)F)o1 387, Cl-H in Cl 431
  formed: C-Cl in CN(CCl)c1ccc(C(F)F)o1 332, H-H in [H][H] 435

CN(C)c1ccc(F)o1 + C -> Cc1ccc(F)o1 + CNC: ΔH 5 kJ/mol
  broken: C-N in CN(C)c1ccc(F)o1 438, C-H in C 438
  formed: C-C in Cc1ccc(F)o1 478, N-H in CNC 393

CN(C)c1ccc(S)o1 + C -> Cc1ccc(S)o1 + CNC: ΔH 11 kJ/mol
  broken: C-N in CN(C)c1ccc(S)o1 438, C-H in C 438
  formed: C-C in Cc1ccc(S)o1 472, N-H in CNC 393

CN(C)c1ccco1 + OO -> O + CN(C)c1ccc(O)o1: ΔH -273 kJ/mol
  broken: H-C in CN(C)c1ccco1 503, O-O in OO 210
  formed: H-O in O 496, C-O in CN(C)c1ccc(O)o1 490

COC(=O)c1ccc(C(F)(F)F)o1 + [H][H] -> COC(=O)c1ccc(C(F)F)o1 + F: ΔH -35 kJ/mol
  broken: C-F in COC(=O)c1ccc(C(F)(F)F)o1 489, H-H in [H][H] 435
  formed: C-H in COC(=O)c1ccc(C(F)F)o1 389, F-H in F 570